## Bond lengths and angles, calculated (isolated molecules, atoms numbered as in the SMILES, hydrogens last)

### OC/C=C/c1cccc(-c2ccc(F)cc2)c1

| bond | length (Å) |
| --- | --- |
| O1-C2 | 1.423 |
| C2-C3 | 1.493 |
| C3=C4 | 1.338 |
| C4-C5 | 1.468 |
| C5:C6 | 1.397 |
| C6:C7 | 1.390 |
| C7:C8 | 1.387 |
| C8:C9 | 1.399 |
| C9-C10 | 1.479 |
| C10:C11 | 1.397 |
| C11:C12 | 1.389 |
| C12:C13 | 1.383 |
| C13-F14 | 1.343 |
| C13:C15 | 1.383 |
| C15:C16 | 1.389 |
| C9:C17 | 1.393 |
| C17:C5 | 1.398 |
| C16:C10 | 1.397 |

| angle | value (degrees) |
| --- | --- |
| O1-C2-C3 | 111.9 |
| C2-C3-C4 | 122.9 |
| C3-C4-C5 | 126.6 |
| C4-C5-C6 | 118.9 |
| C4-C5-C17 | 122.5 |
| C6-C5-C17 | 118.5 |
| C5-C6-C7 | 120.6 |
| C6-C7-C8 | 120.2 |
| C7-C8-C9 | 120.3 |
| C8-C9-C10 | 120.6 |
| C8-C9-C17 | 118.9 |
| C10-C9-C17 | 120.5 |
| C9-C10-C11 | 120.7 |
| C9-C10-C16 | 120.8 |

### OC/C=C\c1cccc(-c2ccc(F)cc2)c1

| bond | length (Å) |
| --- | --- |
| O1-C2 | 1.430 |
| C2-C3 | 1.500 |
| C3=C4 | 1.341 |
| C4-C5 | 1.471 |
| C5:C6 | 1.398 |
| C6:C7 | 1.388 |
| C7:C8 | 1.390 |
| C8:C9 | 1.397 |
| C9-C10 | 1.479 |
| C10:C11 | 1.398 |
| C11:C12 | 1.389 |
| C12:C13 | 1.382 |
| C13-F14 | 1.344 |
| C13:C15 | 1.382 |
| C15:C16 | 1.389 |
| C9:C17 | 1.397 |
| C17:C5 | 1.396 |
| C16:C10 | 1.399 |

| angle | value (degrees) |
| --- | --- |
| O1-C2-C3 | 113.7 |
| C2-C3-C4 | 125.5 |
| C3-C4-C5 | 126.4 |
| C4-C5-C6 | 119.6 |
| C4-C5-C17 | 121.5 |
| C6-C5-C17 | 118.9 |
| C5-C6-C7 | 120.2 |
| C6-C7-C8 | 120.3 |
| C7-C8-C9 | 120.5 |
| C8-C9-C10 | 121.2 |
| C8-C9-C17 | 118.7 |
| C10-C9-C17 | 120.1 |
| C9-C10-C11 | 121.0 |
| C9-C10-C16 | 120.6 |

### OC/C=C\c1cccc(-c2ccco2)c1

| bond | length (Å) |
| --- | --- |
| O1-C2 | 1.432 |
| C2-C3 | 1.499 |
| C3=C4 | 1.342 |
| C4-C5 | 1.469 |
| C5:C6 | 1.401 |
| C6:C7 | 1.387 |
| C7:C8 | 1.390 |
| C8:C9 | 1.396 |
| C9-C10 | 1.456 |
| C10:C11 | 1.363 |
| C11:C12 | 1.429 |
| C12:C13 | 1.355 |
| C13:O14 | 1.359 |
| C9:C15 | 1.397 |
| C15:C5 | 1.394 |
| O14:C10 | 1.364 |

| angle | value (degrees) |
| --- | --- |
| O1-C2-C3 | 113.5 |
| C2-C3-C4 | 126.2 |
| C3-C4-C5 | 127.6 |
| C4-C5-C6 | 118.9 |
| C4-C5-C15 | 122.3 |
| C6-C5-C15 | 118.8 |
| C5-C6-C7 | 120.4 |
| C6-C7-C8 | 120.5 |
| C7-C8-C9 | 119.8 |
| C8-C9-C10 | 121.2 |
| C8-C9-C15 | 119.5 |
| C10-C9-C15 | 119.3 |
| C9-C10-C11 | 132.9 |
| C9-C10-O14 | 117.2 |

### OC/C=C/c1cccc(Br)c1

| bond | length (Å) |
| --- | --- |
| O1-C2 | 1.422 |
| C2-C3 | 1.494 |
| C3=C4 | 1.338 |
| C4-C5 | 1.468 |
| C5:C6 | 1.396 |
| C6:C7 | 1.390 |
| C7:C8 | 1.389 |
| C8:C9 | 1.391 |
| C9-Br10 | 1.890 |
| C9:C11 | 1.384 |
| C11:C5 | 1.400 |

| angle | value (degrees) |
| --- | --- |
| O1-C2-C3 | 111.8 |
| C2-C3-C4 | 122.8 |
| C3-C4-C5 | 126.9 |
| C4-C5-C6 | 118.9 |
| C4-C5-C11 | 122.4 |
| C6-C5-C11 | 118.6 |
| C5-C6-C7 | 121.0 |
| C6-C7-C8 | 120.4 |
| C7-C8-C9 | 118.4 |
| C8-C9-Br10 | 119.0 |
| C8-C9-C11 | 121.9 |
| Br10-C9-C11 | 119.0 |
| C9-C11-C5 | 119.6 |

### OC/C=C\c1cccc(Br)c1

| bond | length (Å) |
| --- | --- |
| O1-C2 | 1.422 |
| C2-C3 | 1.497 |
| C3=C4 | 1.340 |
| C4-C5 | 1.471 |
| C5:C6 | 1.399 |
| C6:C7 | 1.387 |
| C7:C8 | 1.391 |
| C8:C9 | 1.387 |
| C9-Br10 | 1.890 |
| C9:C11 | 1.388 |
| C11:C5 | 1.398 |

| angle | value (degrees) |
| --- | --- |
| O1-C2-C3 | 110.8 |
| C2-C3-C4 | 127.5 |
| C3-C4-C5 | 127.0 |
| C4-C5-C6 | 119.4 |
| C4-C5-C11 | 121.9 |
| C6-C5-C11 | 118.7 |
| C5-C6-C7 | 120.8 |
| C6-C7-C8 | 120.5 |
| C7-C8-C9 | 118.5 |
| C8-C9-Br10 | 119.3 |
| C8-C9-C11 | 121.8 |
| Br10-C9-C11 | 118.9 |
| C9-C11-C5 | 119.7 |

### OC/C=C/c1cccc(OC(F)(F)F)c1

| bond | length (Å) |
| --- | --- |
| O1-C2 | 1.422 |
| C2-C3 | 1.493 |
| C3=C4 | 1.338 |
| C4-C5 | 1.468 |
| C5:C6 | 1.394 |
| C6:C7 | 1.391 |
| C7:C8 | 1.385 |
| C8:C9 | 1.390 |
| C9-O10 | 1.392 |
| O10-C11 | 1.345 |
| C11-F12 | 1.333 |
| C11-F13 | 1.335 |
| C11-F14 | 1.319 |
| C9:C15 | 1.382 |
| C15:C5 | 1.401 |

| angle | value (degrees) |
| --- | --- |
| O1-C2-C3 | 111.8 |
| C2-C3-C4 | 122.9 |
| C3-C4-C5 | 126.6 |
| C4-C5-C6 | 119.0 |
| C4-C5-C15 | 121.7 |
| C6-C5-C15 | 119.3 |
| C5-C6-C7 | 120.6 |
| C6-C7-C8 | 120.3 |
| C7-C8-C9 | 118.8 |
| C8-C9-O10 | 113.6 |
| C8-C9-C15 | 121.8 |
| O10-C9-C15 | 124.6 |
| C9-O10-C11 | 120.6 |
| O10-C11-F12 | 112.7 |